Distorted molecules: calculated forces (hartree/bohr, ±0.00018) and positions (bohr); atoms in the order of the SMILES, hydrogens last

**CS(=O)(=O)C1C=CNC=C1**

Energy above the relaxed shape: 0.3537 hartree

atom Fx Fy Fz x y z
C1 -0.0051 -0.0460 -0.0867 -1.597 3.639 -0.677
S2 -0.2366 -0.2195 0.0415 0.215 3.464 1.983
O3 0.2072 0.1170 -0.0149 2.518 4.277 1.568
O4 0.0365 0.0293 0.0119 -1.750 3.714 3.899
C5 0.0765 0.0613 0.0235 0.953 -0.490 1.807
C6 0.0804 0.1754 0.2775 -1.181 -2.315 1.606
C7 -0.2564 -0.2269 -0.1047 -1.286 -3.155 -0.431
N8 0.1282 0.1292 -0.0470 -0.760 -3.043 -2.707
C9 -0.1256 -0.1737 -0.3048 1.916 -1.674 -2.328
C10 0.0339 0.1057 0.2547 2.693 -0.553 -0.609
H11 0.0653 0.0539 0.0129 -3.530 2.087 -0.835
H12 -0.0102 -0.0033 -0.0147 -2.054 5.654 -0.677
H13 -0.0542 0.0235 0.0481 -0.024 3.037 -2.446
H14 -0.0382 0.0073 -0.0262 2.425 -0.752 3.488
H15 -0.0059 -0.0259 -0.0267 -2.202 -2.165 3.438
H16 0.0454 0.0156 -0.0088 -3.403 -4.458 -0.289
H17 0.0024 -0.0492 -0.0336 -0.835 -4.394 -3.877
H18 0.0247 0.0052 -0.0061 2.710 -2.097 -4.128
H19 0.0317 0.0212 0.0041 4.603 -0.158 -0.496

**CC(C)(C)/N=C/C=C\Oc1ccccc1**

Energy above the relaxed shape: 0.0207 hartree

atom Fx Fy Fz x y z
C1 -0.0002 -0.0003 -0.0001 7.240 -1.852 3.356
C2 -0.0001 0.0001 -0.0001 6.246 -0.917 0.813
C3 0.0003 0.0002 0.0001 8.396 0.302 -0.674
C4 0.0000 -0.0002 0.0001 5.164 -3.130 -0.682
N5 0.0002 -0.0005 -0.0001 4.467 1.127 1.393
C6 0.0030 0.0029 0.0025 2.187 1.013 0.622
C7 0.0257 0.0567 0.0416 0.436 3.050 1.203
C8 -0.0006 0.0044 0.0022 -1.957 3.116 0.397
O9 0.0005 -0.0008 -0.0007 -2.891 1.307 -1.186
C10 -0.0001 0.0001 0.0008 -5.454 0.885 -1.145
C11 0.0002 0.0000 -0.0003 -6.922 1.273 0.998
C12 -0.0001 0.0002 0.0008 -9.499 0.746 0.891
C13 -0.0001 -0.0004 -0.0007 -10.586 -0.178 -1.309
C14 -0.0003 0.0004 0.0002 -9.080 -0.585 -3.429
C15 0.0002 0.0000 0.0001 -6.516 -0.049 -3.360
H16 0.0000 0.0003 0.0001 8.014 -0.280 4.432
H17 0.0001 -0.0001 0.0000 5.719 -2.703 4.455
H18 0.0000 -0.0001 0.0001 8.715 -3.261 3.072
H19 0.0000 0.0000 0.0001 9.897 -1.067 -1.021
H20 -0.0001 -0.0002 -0.0002 9.170 1.891 0.380
H21 -0.0001 0.0000 0.0000 7.714 0.998 -2.489
H22 0.0001 0.0000 0.0000 3.624 -4.053 0.330
H23 -0.0001 0.0000 0.0000 6.645 -4.527 -0.988
H24 0.0000 0.0000 -0.0001 4.470 -2.534 -2.529
H25 -0.0007 0.0007 0.0002 1.437 -0.559 -0.479
H26 -0.0281 -0.0630 -0.0458 1.269 4.914 2.557
H27 0.0000 -0.0002 -0.0001 -3.243 4.640 0.851
H28 0.0000 -0.0001 -0.0001 -6.070 1.933 2.732
H29 0.0001 -0.0001 -0.0003 -10.646 1.046 2.555
H30 0.0002 0.0001 0.0001 -12.584 -0.592 -1.375
H31 -0.0001 -0.0001 -0.0001 -9.908 -1.309 -5.150
H32 0.0000 -0.0001 -0.0001 -5.317 -0.333 -4.987